Calculated positions (Å), relaxed molecules. Atoms in the order of the SMILES, hydrogens last

CC(C)(C)C[C@H](C=O)CF

Bonds of each atom but hydrogen, with their lengths:
C1: C2 1.526, H11 1.092, H12 1.090, H13 1.092
C2: C1 1.526, C3 1.527, C4 1.528, C5 1.536
C3: C2 1.527, H14 1.091, H15 1.091, H16 1.091
C4: C2 1.528, H17 1.090, H18 1.091, H19 1.091
C5: C2 1.536, C6 1.527, H20 1.091, H21 1.096
C6: C5 1.527, C7 1.518, C9 1.522, H22 1.092
C7: C6 1.518, O8 1.207, H23 1.102
O8: C7 1.207
C9: C6 1.522, F10 1.388, H24 1.091, H25 1.089
F10: C9 1.388

Angles: C1–C2–C3 109°, C1–C2–C4 110°, C1–C2–C5 111°, C3–C2–C4 109°, C3–C2–C5 108°, C4–C2–C5 111°, C2–C5–C6 116°, C5–C6–C7 113°, C5–C6–C9 109°, C7–C6–C9 108°, C6–C7–O8 124°, C6–C9–F10 110°

C6 [C@H]: H22, C7, C9 anticlockwise seen from C5

atom x y z
C1 0.918 -1.528 -0.686
C2 -0.230 -0.557 -0.947
C3 -1.424 -1.333 -1.498
C4 0.200 0.481 -1.983
C5 -0.682 0.131 0.350
C6 0.417 0.837 1.141
C7 1.100 -0.071 2.147
O8 0.592 -1.062 2.612
C9 -0.186 2.007 1.906
F10 0.791 2.653 2.651
H11 1.183 -2.051 -1.607
H12 0.645 -2.269 0.065
H13 1.814 -1.009 -0.339
H14 -1.168 -1.823 -2.438
H15 -2.268 -0.668 -1.685
H16 -1.748 -2.100 -0.793
H17 0.483 -0.008 -2.915
H18 1.059 1.063 -1.645
H19 -0.615 1.174 -2.198
H20 -1.145 -0.608 1.006
H21 -1.460 0.857 0.089
H22 1.189 1.246 0.486
H23 2.103 0.249 2.474
H24 -0.956 1.659 2.596
H25 -0.613 2.732 1.215

C#CCN(C)/C=C\C1CC1

Bonds of each atom but hydrogen, with their lengths:
C1: C2 1.206, H11 1.062
C2: C1 1.206, C3 1.473
C3: C2 1.473, N4 1.461, H12 1.088, H13 1.090
N4: C3 1.461, C5 1.454, C6 1.414
C5: N4 1.454, H14 1.087, H15 1.089, H16 1.098
C6: N4 1.414, C7 1.338, H17 1.086
C7: C6 1.338, C8 1.473, H18 1.082
C8: C7 1.473, C9 1.505, C10 1.515, H19 1.082
C9: C8 1.505, C10 1.499, H20 1.079, H21 1.079
C10: C8 1.515, C9 1.499, H22 1.079, H23 1.080

Angles: C1–C2–C3 178°, C2–C3–N4 114°, C3–N4–C5 112°, C3–N4–C6 114°, C5–N4–C6 113°, N4–C6–C7 124°, C6–C7–C8 125°, C7–C8–C9 119°, C7–C8–C10 120°, C9–C8–C10 59°, C8–C9–C10 61°, C8–C10–C9 60°

C6=C7 Z: N4 and C8 on the same side

atom x y z
C1 1.777 -2.554 -1.742
C2 1.624 -1.430 -1.334
C3 1.390 -0.052 -0.868
N4 0.112 0.510 -1.298
C5 0.015 0.609 -2.745
C6 -1.013 -0.120 -0.717
C7 -1.319 -0.044 0.583
C8 -0.574 0.752 1.573
C9 -1.196 1.024 2.916
C10 -0.036 0.080 2.820
H11 1.922 -3.548 -2.087
H12 1.434 -0.033 0.219
H13 2.188 0.591 -1.240
H14 -0.893 1.148 -3.005
H15 0.868 1.169 -3.125
H16 -0.002 -0.373 -3.235
H17 -1.646 -0.692 -1.389
H18 -2.176 -0.605 0.933
H19 0.037 1.541 1.156
H20 -1.028 1.993 3.361
H21 -2.172 0.601 3.098
H22 -0.233 -0.975 2.929
H23 0.921 0.410 3.196

Cc1ccc([C@H](Cl)c2ccccc2)cc1

Bonds of each atom but hydrogen, with their lengths:
C1: C2 1.502, H16 1.088, H17 1.091, H18 1.089
C2: C1 1.502, C3 1.395, C15 1.392
C3: C2 1.395, C4 1.387, H19 1.082
C4: C3 1.387, C5 1.395, H20 1.083
C5: C4 1.395, C6 1.509, C14 1.390
C6: C5 1.509, Cl7 1.805, C8 1.506, H21 1.088
Cl7: C6 1.805
C8: C6 1.506, C9 1.393, C13 1.393
C9: C8 1.393, C10 1.389, H22 1.082
C10: C9 1.389, C11 1.392, H23 1.080
C11: C10 1.392, C12 1.390, H24 1.080
C12: C11 1.390, C13 1.390, H25 1.080
C13: C8 1.393, C12 1.390, H26 1.082
C14: C5 1.390, C15 1.392, H27 1.081
C15: C2 1.392, C14 1.392, H28 1.083

Angles: C1–C2–C3 121°, C1–C2–C15 121°, C3–C2–C15 118°, C2–C3–C4 121°, C3–C4–C5 121°, C4–C5–C6 117°, C4–C5–C14 119°, C6–C5–C14 124°, C5–C6–Cl7 112°, C5–C6–C8 114°, Cl7–C6–C8 109°, C6–C8–C9 121°, C6–C8–C13 119°, C9–C8–C13 119°, C8–C9–C10 120°, C9–C10–C11 120°, C10–C11–C12 120°, C11–C12–C13 120°, C8–C13–C12 120°, C5–C14–C15 120°, C2–C15–C14 121°

C6 [C@H]: H21, Cl7, C8 anticlockwise seen from C5

atom x y z
C1 -0.486 3.700 2.620
C2 -0.404 2.317 2.040
C3 -1.450 1.798 1.276
C4 -1.396 0.504 0.779
C5 -0.292 -0.311 1.032
C6 -0.287 -1.687 0.413
Cl7 0.757 -2.833 1.337
C8 0.131 -1.701 -1.034
C9 1.214 -0.946 -1.480
C10 1.597 -0.993 -2.814
C11 0.896 -1.788 -3.716
C12 -0.188 -2.539 -3.277
C13 -0.567 -2.496 -1.940
C14 0.757 0.201 1.786
C15 0.698 1.501 2.280
H16 0.505 4.105 2.815
H17 -1.032 3.689 3.564
H18 -1.007 4.379 1.946
H19 -2.317 2.412 1.072
H20 -2.218 0.123 0.186
H21 -1.285 -2.112 0.495
H22 1.754 -0.321 -0.781
H23 2.439 -0.406 -3.151
H24 1.192 -1.820 -4.754
H25 -0.739 -3.155 -3.973
H26 -1.407 -3.085 -1.596
H27 1.615 -0.420 2.002
H28 1.523 1.882 2.869

Cc1ccc(N2C[C@H]2N)cc1

Bonds of each atom but hydrogen, with their lengths:
C1: C2 1.503, H12 1.091, H13 1.090, H14 1.087
C2: C1 1.503, C3 1.394, C11 1.394
C3: C2 1.394, C4 1.389, H15 1.083
C4: C3 1.389, C5 1.394, H16 1.082
C5: C4 1.394, N6 1.412, C10 1.394
N6: C5 1.412, C7 1.468, C8 1.466
C7: N6 1.468, C8 1.474, H17 1.083, H18 1.082
C8: N6 1.466, C7 1.474, N9 1.422, H19 1.083
N9: C8 1.422, H20 1.011, H21 1.012
C10: C5 1.394, C11 1.390, H22 1.082
C11: C2 1.394, C10 1.390, H23 1.082

Angles: C1–C2–C3 121°, C1–C2–C11 121°, C3–C2–C11 118°, C2–C3–C4 121°, C3–C4–C5 120°, C4–C5–N6 121°, C4–C5–C10 119°, N6–C5–C10 120°, C5–N6–C7 118°, C5–N6–C8 119°, C7–N6–C8 60°, N6–C7–C8 60°, N6–C8–C7 60°, N6–C8–N9 120°, C7–C8–N9 121°, C5–C10–C11 120°, C2–C11–C10 121°

atom x y z
C1 3.726 -0.363 -1.036
C2 2.285 -0.335 -0.611
C3 1.304 -0.974 -1.367
C4 -0.030 -0.965 -0.979
C5 -0.417 -0.312 0.190
N6 -1.755 -0.350 0.640
C7 -2.813 -0.031 -0.326
C8 -2.489 0.913 0.759
N9 -3.381 1.127 1.845
C10 0.555 0.328 0.957
C11 1.886 0.316 0.555
H12 4.162 -1.350 -0.877
H13 3.827 -0.127 -2.095
H14 4.314 0.356 -0.471
H15 1.586 -1.486 -2.279
H16 -0.775 -1.470 -1.579
H17 -2.510 0.232 -1.332
H18 -3.702 -0.643 -0.250
H19 -1.931 1.799 0.481
H20 -3.859 0.267 2.076
H21 -2.873 1.418 2.670
H22 0.265 0.830 1.870
H23 2.625 0.823 1.161

CC(=O)/C=C(\O)CCO

Bonds of each atom but hydrogen, with their lengths:
C1: C2 1.502, H10 1.090, H11 1.087, H12 1.087
C2: C1 1.502, O3 1.241, C4 1.444
O3: C2 1.241
C4: C2 1.444, C5 1.363, H13 1.077
C5: C4 1.363, O6 1.330, C7 1.491
O6: C5 1.330, H14 1.000
C7: C5 1.491, C8 1.529, H15 1.093, H16 1.089
C8: C7 1.529, O9 1.410, H17 1.095, H18 1.088
O9: C8 1.410, H19 0.963

Angles: C1–C2–O3 119°, C1–C2–C4 119°, O3–C2–C4 121°, C2–C4–C5 120°, C4–C5–O6 122°, C4–C5–C7 124°, O6–C5–C7 114°, C5–C7–C8 112°, C7–C8–O9 113°

C4=C5 Z: C2 and O6 on the same side

atom x y z
C1 -0.563 -3.220 -0.776
C2 -0.847 -1.758 -0.582
O3 -2.022 -1.360 -0.609
C4 0.254 -0.844 -0.389
C5 0.026 0.491 -0.239
O6 -1.204 0.996 -0.262
C7 1.095 1.504 -0.007
C8 0.865 2.291 1.284
O9 -0.186 3.225 1.181
H10 -0.680 -3.456 -1.834
H11 -1.295 -3.803 -0.223
H12 0.444 -3.488 -0.467
H13 1.265 -1.214 -0.358
H14 -1.813 0.215 -0.398
H15 1.106 2.210 -0.841
H16 2.059 0.998 0.031
H17 0.695 1.595 2.112
H18 1.760 2.867 1.512
H19 -0.962 2.750 0.865

CC(=O)NC(=O)CC(=O)P(C)C

Bonds of each atom but hydrogen, with their lengths:
C1: C2 1.505, H13 1.083, H14 1.090, H15 1.090
C2: C1 1.505, O3 1.212, N4 1.383
O3: C2 1.212
N4: C2 1.383, C5 1.396, H16 1.009
C5: N4 1.396, O6 1.209, C7 1.501
O6: C5 1.209
C7: C5 1.501, C8 1.525, H17 1.087, H18 1.091
C8: C7 1.525, O9 1.212, P10 1.851
O9: C8 1.212
P10: C8 1.851, C11 1.829, C12 1.839
C11: P10 1.829, H19 1.088, H20 1.089, H21 1.089
C12: P10 1.839, H22 1.089, H23 1.091, H24 1.088

Angles: C1–C2–O3 123°, C1–C2–N4 113°, O3–C2–N4 123°, C2–N4–C5 130°, N4–C5–O6 119°, N4–C5–C7 118°, O6–C5–C7 123°, C5–C7–C8 111°, C7–C8–O9 121°, C7–C8–P10 117°, O9–C8–P10 121°, C8–P10–C11 98°, C8–P10–C12 101°, C11–P10–C12 101°

atom x y z
C1 -0.702 1.769 2.819
C2 -0.025 0.858 1.831
O3 0.271 1.203 0.707
N4 0.210 -0.412 2.325
C5 0.666 -1.554 1.664
O6 0.760 -2.586 2.286
C7 1.011 -1.438 0.208
C8 -0.233 -1.197 -0.640
O9 -1.344 -1.308 -0.168
P10 0.021 -0.909 -2.451
C11 -1.512 0.038 -2.767
C12 1.273 0.437 -2.409
H13 -0.678 2.783 2.438
H14 -0.219 1.725 3.795
H15 -1.739 1.455 2.940
H16 -0.066 -0.603 3.277
H17 1.724 -0.635 0.038
H18 1.457 -2.387 -0.094
H19 -2.367 -0.612 -2.593
H20 -1.520 0.356 -3.809
H21 -1.587 0.907 -2.115
H22 2.255 0.029 -2.176
H23 1.327 0.865 -3.411
H24 1.018 1.215 -1.693

N#Cc1ccc(COC[C@H]2CO2)cc1

Bonds of each atom but hydrogen, with their lengths:
N1: C2 1.159
C2: N1 1.159, C3 1.434
C3: C2 1.434, C4 1.394, C14 1.398
C4: C3 1.394, C5 1.389, H15 1.080
C5: C4 1.389, C6 1.391, H16 1.082
C6: C5 1.391, C7 1.507, C13 1.396
C7: C6 1.507, O8 1.422, H17 1.092, H18 1.088
O8: C7 1.422, C9 1.414
C9: O8 1.414, C10 1.498, H19 1.091, H20 1.095
C10: C9 1.498, C11 1.461, O12 1.437, H21 1.084
C11: C10 1.461, O12 1.429, H22 1.083, H23 1.081
O12: C10 1.437, C11 1.429
C13: C6 1.396, C14 1.385, H24 1.082
C14: C3 1.398, C13 1.385, H25 1.080

Angles: N1–C2–C3 180°, C2–C3–C4 120°, C2–C3–C14 120°, C4–C3–C14 120°, C3–C4–C5 120°, C4–C5–C6 121°, C5–C6–C7 121°, C5–C6–C13 119°, C7–C6–C13 120°, C6–C7–O8 112°, C7–O8–C9 113°, O8–C9–C10 113°, C9–C10–C11 120°, C9–C10–O12 116°, C11–C10–O12 59°, C10–C11–O12 60°, C10–O12–C11 61°, C6–C13–C14 121°, C3–C14–C13 120°

atom x y z
N1 -4.669 -2.729 1.235
C2 -3.639 -2.359 0.855
C3 -2.365 -1.900 0.382
C4 -1.309 -1.735 1.277
C5 -0.081 -1.283 0.811
C6 0.107 -1.009 -0.540
C7 1.436 -0.517 -1.053
O8 1.331 0.734 -1.720
C9 0.934 1.793 -0.872
C10 1.964 2.135 0.161
C11 1.569 2.782 1.410
O12 1.906 1.393 1.390
C13 -0.957 -1.176 -1.428
C14 -2.190 -1.616 -0.976
H15 -1.458 -1.947 2.325
H16 0.734 -1.124 1.504
H17 2.152 -0.462 -0.230
H18 1.826 -1.201 -1.804
H19 0.781 2.650 -1.529
H20 -0.011 1.564 -0.368
H21 2.971 2.292 -0.207
H22 0.521 2.991 1.586
H23 2.276 3.416 1.927
H24 -0.813 -0.948 -2.476
H25 -3.016 -1.747 -1.660

C[Si](C)(C)[C@H](CC=O)C[N+](=O)[O-]

Bonds of each atom but hydrogen, with their lengths:
C1: Si2 1.871, H13 1.092, H14 1.091, H15 1.091
Si2: C1 1.871, C3 1.866, C4 1.864, C5 1.913
C3: Si2 1.866, H16 1.091, H17 1.092, H18 1.089
C4: Si2 1.864, H19 1.092, H20 1.092, H21 1.088
C5: Si2 1.913, C6 1.528, C9 1.524, H22 1.095
C6: C5 1.528, C7 1.501, H23 1.096, H24 1.095
C7: C6 1.501, O8 1.208, H25 1.103
O8: C7 1.208
C9: C5 1.524, N10 1.498, H26 1.085, H27 1.087
N10: C9 1.498, O11 1.223, O12 1.221
O11: N10 1.223
O12: N10 1.221

Angles: C1–Si2–C3 110°, C1–Si2–C4 109°, C1–Si2–C5 105°, C3–Si2–C4 111°, C3–Si2–C5 110°, C4–Si2–C5 113°, Si2–C5–C6 116°, Si2–C5–C9 110°, C6–C5–C9 112°, C5–C6–C7 115°, C6–C7–O8 124°, C5–C9–N10 110°, C9–N10–O11 117°, C9–N10–O12 117°, O11–N10–O12 125°

C5 [C@H]: H22, C6, C9 anticlockwise seen from Si2

atom x y z
C1 -1.835 -1.972 0.016
Si2 -0.687 -0.664 0.703
C3 0.421 -1.425 1.998
C4 -1.719 0.711 1.424
C5 0.368 -0.086 -0.784
C6 1.852 0.154 -0.510
C7 2.158 1.253 0.465
O8 1.325 1.815 1.136
C9 -0.295 1.112 -1.453
N10 0.427 1.439 -2.724
O11 1.242 2.350 -2.691
O12 0.197 0.736 -3.696
H13 -2.428 -1.581 -0.813
H14 -1.279 -2.835 -0.353
H15 -2.531 -2.324 0.779
H16 1.027 -2.233 1.585
H17 -0.188 -1.851 2.798
H18 1.086 -0.688 2.445
H19 -2.401 1.133 0.683
H20 -2.333 0.315 2.235
H21 -1.099 1.513 1.818
H22 0.307 -0.917 -1.494
H23 2.408 0.375 -1.428
H24 2.319 -0.751 -0.107
H25 3.223 1.525 0.556
H26 -0.247 2.005 -0.839
H27 -1.318 0.891 -1.747